# Computed bond strengths (isolated molecules, 298.15 K, some bonds left out, ±1.9 kJ/mol)

## O=C(O)C=C=CC1CC1

{"bond": "C-H", "radicals_formed": "O=C(O)C=C=CC1[CH]C1 + hydrogen atom ([H])", "bond_dissociation_enthalpy_kj_per_mol": 457}
{"bond": "C-O", "radicals_formed": "O=[C]C=C=CC1CC1 + hydroxyl radical ([OH])", "bond_dissociation_enthalpy_kj_per_mol": 455}
{"bond": "C-H", "radicals_formed": "O=C(O)C=C=C[C]1CC1 + hydrogen atom ([H])", "bond_dissociation_enthalpy_kj_per_mol": 411}
{"bond": "C-H", "radicals_formed": "O=C(O)[C]=C=CC1CC1 + hydrogen atom ([H])", "bond_dissociation_enthalpy_kj_per_mol": 378}
{"bond": "C-C", "radicals_formed": "[CH]=C=CC(=O)O + [CH]1CC1", "bond_dissociation_enthalpy_kj_per_mol": 371}
{"bond": "C-H", "radicals_formed": "O=C(O)C=C=[C]C1CC1 + hydrogen atom ([H])", "bond_dissociation_enthalpy_kj_per_mol": 356}
{"bond": "C-C", "radicals_formed": "O=[C]O + [CH]=C=CC1CC1", "bond_dissociation_enthalpy_kj_per_mol": 338}

## CSc1c[nH]cn1

{"bond": "C-H", "radicals_formed": "CSc1[c][nH]cn1 + hydrogen atom ([H])", "bond_dissociation_enthalpy_kj_per_mol": 508}
{"bond": "C-H", "radicals_formed": "CSc1c[nH][c]n1 + hydrogen atom ([H])", "bond_dissociation_enthalpy_kj_per_mol": 487}
{"bond": "C-H", "radicals_formed": "[CH2]Sc1c[nH]cn1 + hydrogen atom ([H])", "bond_dissociation_enthalpy_kj_per_mol": 397}
{"bond": "C-S", "radicals_formed": "C[S] + [c]1c[nH]cn1", "bond_dissociation_enthalpy_kj_per_mol": 382}
{"bond": "N-H", "radicals_formed": "CSC1=C[N]C=N1 + hydrogen atom ([H])", "bond_dissociation_enthalpy_kj_per_mol": 359}
{"bond": "C-S", "radicals_formed": "methyl radical ([CH3]) + [S]c1c[nH]cn1", "bond_dissociation_enthalpy_kj_per_mol": 274}